# Electron affinities of radicals, calculated (gas phase, 298.15 K, from a machine-learned potential, ±2 kJ/mol)

radical,anion,electron affinity (kJ/mol)
N#Cc1ncc(C([NH])=O)cn1,N#Cc1ncc(C([NH-])=O)cn1,380.7